Calculated positions (Å), relaxed molecules. Atoms in no particular order

atom x y z
C1 0.886 0.378 1.717
H2 0.544 -1.843 0.178
B3 -1.137 0.285 -0.776
C4 0.439 0.167 -0.771
H5 -1.336 1.085 0.981
H6 0.936 0.649 -1.607
H7 -2.688 -0.005 -1.889
H8 1.449 -0.246 2.421
C9 1.147 -1.074 -0.287
O10 0.079 1.205 2.099
O11 -1.881 0.758 0.245
N12 1.272 0.178 0.423
O13 -1.736 -0.122 -1.928
H14 2.029 -1.416 -0.807

Bonds of each atom but hydrogen, with their lengths:
C1: H8 1.096, O10 1.217, N12 1.365
B3: C4 1.580, O11 1.349, O13 1.361
C4: B3 1.580, H6 1.085, C9 1.509, N12 1.456
C9: H2 1.082, C4 1.509, N12 1.445, H14 1.079
O10: C1 1.217
O11: B3 1.349, H5 0.972
N12: C1 1.365, C4 1.456, C9 1.445
O13: B3 1.361, H7 0.960

Double bond: C1=O10

SMILES: O=CN1C[C@H]1B(O)O

Atoms in the order of the SMILES: O10, C1, N12, C9, C4, B3, O13, O11

---

atom x y z
H1 -1.226 1.594 -1.497
H2 -3.448 0.595 -1.018
C3 -1.285 0.573 -1.115
H4 -2.658 1.111 0.480
C5 -2.601 0.415 -0.356
C6 -0.104 0.409 -0.203
C7 1.629 -0.464 1.356
H8 2.563 1.468 1.527
H9 -1.287 -1.424 -1.955
C10 2.486 -1.307 2.221
Cl11 3.631 -2.323 1.270
H12 -2.692 -0.597 0.042
H13 0.719 2.394 -0.120
C14 0.781 1.367 0.208
C15 -1.224 -0.390 -2.300
H16 3.096 -0.683 2.866
S17 0.282 -1.116 0.505
H18 1.912 -2.001 2.826
H19 -0.293 -0.276 -2.852
C20 1.773 0.870 1.096
H21 -2.057 -0.212 -2.979

Bonds of each atom but hydrogen, with their lengths:
C3: H1 1.092, C5 1.527, C6 1.501, C15 1.528
C5: H2 1.090, C3 1.527, H4 1.089, H12 1.091
C6: C3 1.501, C14 1.367, S17 1.725
C7: C10 1.481, S17 1.722, C20 1.367
C10: C7 1.481, Cl11 1.802, H16 1.085, H18 1.085
Cl11: C10 1.802
C14: C6 1.367, H13 1.080, C20 1.421
C15: C3 1.528, H9 1.092, H19 1.088, H21 1.089
S17: C6 1.725, C7 1.722
C20: C7 1.367, H8 1.080, C14 1.421

Aromatic bonds: C6:C14, C6:S17, C7:S17, C7:C20, C14:C20

SMILES: CC(C)c1ccc(CCl)s1

Atoms in the order of the SMILES: C5, C3, C15, C6, C14, C20, C7, C10, Cl11, S17

---

atom x y z
C1 0.462 -4.920 0.316
C2 0.625 -3.724 0.331
C3 -0.597 0.366 -0.430
H4 -0.713 4.959 -0.815
H5 -1.243 -1.908 0.879
C6 -0.220 2.931 -1.025
C7 -0.010 4.332 -1.361
H8 -0.116 -1.793 2.218
H9 0.336 -5.974 0.288
C10 -0.262 -1.531 1.167
O11 -1.093 -0.418 -1.210
O12 1.710 -1.729 -0.181
C13 -0.161 -0.035 0.961
H14 0.858 0.320 1.113
C15 -0.404 1.764 -0.769
C16 0.782 -2.277 0.371
H17 -0.794 0.503 1.671
H18 0.998 4.640 -1.098
H19 -0.159 4.497 -2.427

Bonds of each atom but hydrogen, with their lengths:
C1: C2 1.207, H9 1.062
C2: C1 1.207, C16 1.456
C3: O11 1.212, C13 1.512, C15 1.451
C6: C7 1.456, C15 1.209
C7: H4 1.089, C6 1.456, H18 1.086, H19 1.089
C10: H5 1.090, H8 1.093, C13 1.513, C16 1.510
O11: C3 1.212
O12: C16 1.211
C13: C3 1.512, C10 1.513, H14 1.090, H17 1.093
C15: C3 1.451, C6 1.209
C16: C2 1.456, C10 1.510, O12 1.211

Double bonds: C3=O11, O12=C16
Triple bonds: C1#C2, C6#C15

SMILES: C#CC(=O)CCC(=O)C#CC

Atoms in the order of the SMILES: C1, C2, C16, O12, C10, C13, C3, O11, C15, C6, C7